Reaction enthalpies from bond strengths, computed (isolated molecules, 298.15 K, bond dissociation enthalpies in kJ/mol, machine-learned potential, ±2 kJ/mol)

CC(=O)ON1CCCC1 + C -> CC(=O)ON1CCC(C)C1 + [H][H]; broken C-H in CC(=O)ON1CCCC1 408.8, C-H in C 438.0; formed C-C in CC(=O)ON1CCC(C)C1 365.7, H-H in [H][H] 435.4; ΔH 846.8 - 801.1 = 45.7 kJ/mol

C=CC(=O)CN + CCl -> CC(=O)CN + C=CCl; broken C-C in C=CC(=O)CN 396.1, C-Cl in CCl 349.7; formed C-C in CC(=O)CN 352.2, C-Cl in C=CCl 396.0; ΔH 745.8 - 748.2 = -2.4 kJ/mol